Computed molecules in contact (gas phase, best geometry found, against the relaxed molecules far apart, machine-learned potential, ±0.1 kcal/mol)

pair: energy gained on contact (kcal/mol), closest contact
- c1ccoc1 with Fc1ccccc1: 3.1, C···H 3.31 Å
- C#N with C[N+](=O)[O-]: 4.8, N···H 2.59 Å
- C=CC(=O)CN with O=c1cc[nH]c(=O)[nH]1: 11.8, N···H 1.87 Å
- [NH4+] with CF: 16.0, H···F 1.67 Å